Conformers of N#C[C@@H]1[C@@H](C(N)=O)CN1/C=C/c1ccccc1, computed (gas phase, atoms numbered as in the SMILES, hydrogens last, ±0.4 kJ/mol)

conformer: shape | energy above the lowest (kJ/mol)
1: C3-C4-C5-N6 -140°; C4-C5-N6-H20 8°; C8-N9-C10-C11 -21°; C10-C11-C12-C13 19° | 0.00
2: C3-C4-C5-N6 -137°; C4-C5-N6-H20 8°; C8-N9-C10-C11 137°; C10-C11-C12-C13 -19° | 0.36
3: C3-C4-C5-N6 45°; C4-C5-N6-H20 7°; C8-N9-C10-C11 24°; C10-C11-C12-C13 -158° | 3.77